Deprotonation enthalpies (computed, gas phase, 298.15 K, ±2 kJ/mol):

CN(C)c1ccc(O)cc1:

ion formed,atom,deprotonation enthalpy (kJ/mol)
CN(C)c1ccc([O-])cc1,O,1464

O=C(Cl)CCc1ccccc1:

ion formed,atom,deprotonation enthalpy (kJ/mol)
O=C(Cl)[CH-]Cc1ccccc1,C,1452

CS(=O)(=O)C=CCC(N)=O:

ion formed,atom,deprotonation enthalpy (kJ/mol)
CS(=O)(=O)C=C[CH-]C(N)=O,C,1410
CS(=O)(=O)C=CCC([NH-])=O,N,1458
[CH2-]S(=O)(=O)C=CCC(N)=O,C,1482

NCC(=O)OC[N+](=O)[O-]:

ion formed,atom,deprotonation enthalpy (kJ/mol)
NCC(=O)O[CH-][N+](=O)[O-],C,1457
N[CH-]C(=O)OC[N+](=O)[O-],C,1488

C#CNC(N)=O:

ion formed,atom,deprotonation enthalpy (kJ/mol)
C#C[N-]C(N)=O,N,1437
C#CNC([NH-])=O,N,1485
[C-]#CNC(N)=O,C,1534

CN(C)CC#CCC(=O)O:

ion formed,atom,deprotonation enthalpy (kJ/mol)
CN(C)CC#CCC(=O)[O-],O,1413
CN(C)CC#C[CH-]C(=O)O,C,1463

CS(=O)(=O)c1ncccc1O:

ion formed,atom,deprotonation enthalpy (kJ/mol)
CS(=O)(=O)c1ncccc1[O-],O,1399
[CH2-]S(=O)(=O)c1ncccc1O,C,1490